Computed geometry (gas phase, Å, at the energy minimum)

25
C6H15NO2S
C 0.963 -2.309 -1.260
C -0.159 -1.281 -1.312
H -1.012 -2.046 -3.149
O 0.105 -0.887 2.803
N 0.752 0.067 0.616
H 1.296 -2.503 -0.240
C -0.662 -1.100 -2.738
C -0.114 1.680 2.577
H -0.802 1.680 3.423
H -0.291 3.768 2.121
H 0.631 -3.260 -1.674
H 1.118 0.452 -1.382
H -0.985 -1.622 -0.685
H -0.524 0.787 -0.844
H 0.300 2.792 0.776
H -1.413 2.741 1.222
C -0.399 2.814 1.610
H 0.905 1.700 2.958
H 1.501 -0.576 0.825
O -1.648 0.041 1.290
H 0.138 -0.731 -3.384
C 0.293 0.073 -0.774
H 1.822 -1.973 -1.845
S -0.330 0.082 1.845
H -1.486 -0.389 -2.779
SMILES: CCS(=O)(=O)NCC(C)C

30
C9H18N2O
H -2.901 -0.716 2.140
H -0.784 -0.554 1.515
H 0.808 -2.181 0.187
H 1.353 0.236 -1.587
O 2.419 1.426 0.427
H -3.495 2.049 -0.162
C -3.247 -0.219 1.234
H -1.026 -0.418 -1.512
H 3.938 1.390 -0.946
H 4.340 0.671 0.621
H -3.040 0.715 -1.231
H -3.541 -0.989 0.505
C 3.563 0.762 -0.139
C 3.087 -0.613 -0.651
H -1.861 1.988 -0.838
N -2.222 0.678 0.743
H -4.136 0.359 1.480
C -0.804 -0.951 -0.585
C 1.386 0.472 0.490
C -0.930 0.029 0.590
H -1.549 -1.740 -0.468
N 0.083 1.079 0.476
C 0.603 -1.553 -0.685
H 0.683 -2.189 -1.567
H 3.541 -0.874 -1.605
H 3.324 -1.398 0.068
H 1.527 -0.149 1.399
H -0.029 1.702 1.268
C -2.676 1.388 -0.442
C 1.584 -0.400 -0.727
SMILES: CN(C)[C@H]1CC[C@@H]2CCO[C@H]2N1